Enthalpies of isomers, calculated (gas phase, 298.15 K)

C9H14F3NO2S (±0.011 eV)

isomer: ΔH relative to the lowest isomer listed (eV)
- CC(=O)[C@H]1CCCNCS[C@@H]1OC(F)(F)F: 0.000
- CC(=O)[C@H]1CCCNCS[C@H]1OC(F)(F)F: 0.043

C6H9BO4S (±0.02 eV)

- OB(O)C(O)(O)Cc1cccs1: 0.000
- C=C[C@H](S/C=C\C(=O)O)B(O)O: 0.425
- C=C[C@H](S/C=C\B(O)O)C(=O)O: 0.540

C5H8N6O (±0.02 eV)

- NN[C@H]1Nc2nnncc2CO1: 0.000
- Cc1nnnc(/C=N/O)c1NN: 1.311
- CC(C)N(C#N)Nc1nnno1: 0.802
- C#CCn1nnc(NNCO)n1: 1.435
- NC/C=C/n1nnc(/C=N/O)n1: 0.721

C11H20O2S (±0.01 eV)

- CO[C@H]1OC[C@]2(C)CCCCC[C@@H]2S1: 0.054
- CO[C@H]1OC[C@@]2(C)CCCCC[C@H]2S1: 0.055
- CO[C@H]1OC[C@]2(C)CCCCC[C@H]2S1: 0.069
- CO[C@H]1OC[C@@]2(C)CCCCC[C@@H]2S1: 0.000

C13H15NO2 (±0.011 eV)

- CC[C@H]1C(=O)NC(=O)[C@@H]1Cc1ccccc1: 0.000
- CC[C@H]1C(=O)NC(=O)[C@H]1Cc1ccccc1: 0.137

C7H8O5 (±0.02 eV)

- CC(=O)O/C=C/C(=O)OCC=O: 0.618
- O=C[C@H](/C=C/CC(=O)O)C(=O)O: 0.000
- CC(=O)O[C@H](C=O)/C=C/C(=O)O: 0.208
- O=C(O)COC(=O)/C=C/[C@H]1CO1: 1.266
- COC(=O)/C=C/C(=O)CC(=O)O: 0.130
- COC(=O)C(=O)/C=C\[C@H](O)C=O: 1.371
- CC(=O)COC(=O)/C=C/C(=O)O: 0.026
- COC(=O)/C=C\[C@H](C=O)C(=O)O: 0.318